## Conformers (calculated, isolated molecules, atoms numbered as in the SMILES, hydrogens last, from a machine-learned potential, ±0.4 kJ/mol)

### CNc1cn(C(=O)O)c(S(N)(=O)=O)c1P(C)C

{"conformer": "1", "shape": "C1-N2-C3-C4 17°; C4-N5-C6-O7 -156°; N5-C6-O8-H23 -178°; N5-C9-S10-N11 -84°; C9-S10-N11-H24 84°; hydrogen bond N11-H···O7 2.12 Å", "energy_above_the_lowest_kj_per_mol": 0.0}
{"conformer": "2", "shape": "C1-N2-C3-C4 19°; C4-N5-C6-O7 167°; N5-C6-O8-H23 179°; N5-C9-S10-N11 69°; C9-S10-N11-H24 -90°; hydrogen bond N11-H···O7 2.07 Å", "energy_above_the_lowest_kj_per_mol": 2.5}
{"conformer": "3", "shape": "C1-N2-C3-C4 -20°; C4-N5-C6-O7 27°; N5-C6-O8-H23 -173°; N5-C9-S10-N11 -84°; C9-S10-N11-H24 59°", "energy_above_the_lowest_kj_per_mol": 11.5}
{"conformer": "4", "shape": "C1-N2-C3-C4 -110°; C4-N5-C6-O7 -158°; N5-C6-O8-H23 -179°; N5-C9-S10-N11 -88°; C9-S10-N11-H24 -150°; hydrogen bond N11-H···O7 2.17 Å", "energy_above_the_lowest_kj_per_mol": 18.8}

### CC[C@H]1C(=O)N[C@H]1C(N)=O

{"conformer": "1", "shape": "C1-C2-C3-C4 74°; N6-C7-C8-N9 5°; C7-C8-N9-H19 7°", "energy_above_the_lowest_kj_per_mol": 0.0}
{"conformer": "2", "shape": "C1-C2-C3-C4 176°; N6-C7-C8-N9 10°; C7-C8-N9-H19 2°", "energy_above_the_lowest_kj_per_mol": 0.5}
{"conformer": "3", "shape": "C1-C2-C3-C4 -38°; N6-C7-C8-N9 -9°; C7-C8-N9-H19 173°", "energy_above_the_lowest_kj_per_mol": 5.8}

### CC[C@H]1C(=O)N[C@@H]1C(N)=O

{"conformer": "1", "shape": "C1-C2-C3-C4 -172°; N6-C7-C8-N9 -11°; C7-C8-N9-H19 -174°", "energy_above_the_lowest_kj_per_mol": 0.0}
{"conformer": "2", "shape": "C1-C2-C3-C4 74°; N6-C7-C8-N9 -11°; C7-C8-N9-H19 -1°", "energy_above_the_lowest_kj_per_mol": 1.1}
{"conformer": "3", "shape": "C1-C2-C3-C4 -45°; N6-C7-C8-N9 -12°; C7-C8-N9-H19 0°", "energy_above_the_lowest_kj_per_mol": 2.4}

### CC#CCC(=O)/N=C/c1ccc(OC)cc1

{"conformer": "1", "shape": "C3-C4-C5-O6 130°; C4-C5-N7-C8 137°; N7-C8-C9-C10 -179°; C11-C12-O13-C14 0°", "energy_above_the_lowest_kj_per_mol": 0.0}
{"conformer": "2", "shape": "C3-C4-C5-O6 133°; C4-C5-N7-C8 137°; N7-C8-C9-C10 -179°; C11-C12-O13-C14 0°", "energy_above_the_lowest_kj_per_mol": 0.1}
{"conformer": "3", "shape": "C3-C4-C5-O6 131°; C4-C5-N7-C8 137°; N7-C8-C9-C10 -179°; C11-C12-O13-C14 0°", "energy_above_the_lowest_kj_per_mol": 0.1}
{"conformer": "4", "shape": "C3-C4-C5-O6 -8°; C4-C5-N7-C8 -146°; N7-C8-C9-C10 -180°; C11-C12-O13-C14 179°", "energy_above_the_lowest_kj_per_mol": 1.9}
{"conformer": "5", "shape": "C3-C4-C5-O6 0°; C4-C5-N7-C8 -179°; N7-C8-C9-C10 0°; C11-C12-O13-C14 -180°", "energy_above_the_lowest_kj_per_mol": 3.2}

### NC[C@H](C=O)Cc1cccs1

{"conformer": "1", "shape": "H12-N1-C2-C3 -76°; N1-C2-C3-C4 67°; C2-C3-C4-O5 1°; C2-C3-C6-C7 -61°; C3-C6-C7-C8 102°", "energy_above_the_lowest_kj_per_mol": 0.0}
{"conformer": "2", "shape": "H12-N1-C2-C3 -76°; N1-C2-C3-C4 65°; C2-C3-C4-O5 3°; C2-C3-C6-C7 -177°; C3-C6-C7-C8 -117°", "energy_above_the_lowest_kj_per_mol": 3.8}
{"conformer": "3", "shape": "H12-N1-C2-C3 -166°; N1-C2-C3-C4 61°; C2-C3-C4-O5 -140°; C2-C3-C6-C7 -59°; C3-C6-C7-C8 -74°", "energy_above_the_lowest_kj_per_mol": 5.0}
{"conformer": "4", "shape": "H12-N1-C2-C3 -169°; N1-C2-C3-C4 -67°; C2-C3-C4-O5 -1°; C2-C3-C6-C7 56°; C3-C6-C7-C8 76°", "energy_above_the_lowest_kj_per_mol": 6.5}
{"conformer": "5", "shape": "H12-N1-C2-C3 -57°; N1-C2-C3-C4 -62°; C2-C3-C4-O5 -11°; C2-C3-C6-C7 -179°; C3-C6-C7-C8 -111°", "energy_above_the_lowest_kj_per_mol": 7.6}

### NN(COc1ccccc1)c1cncc2cc(/C=N/O)ncc12

{"conformer": "1", "shape": "H24-N1-N2-C3 -79°; N1-N2-C3-O4 -66°; N2-C3-O4-C5 -89°; C3-O4-C5-C6 -56°; N1-N2-C11-C12 11°", "energy_above_the_lowest_kj_per_mol": 0.0}
{"conformer": "2", "shape": "H24-N1-N2-C3 -72°; N1-N2-C3-O4 -59°; N2-C3-O4-C5 173°; C3-O4-C5-C6 -174°; N1-N2-C11-C12 122°", "energy_above_the_lowest_kj_per_mol": 0.2}
{"conformer": "3", "shape": "H24-N1-N2-C3 -72°; N1-N2-C3-O4 -60°; N2-C3-O4-C5 173°; C3-O4-C5-C6 -84°; N1-N2-C11-C12 122°", "energy_above_the_lowest_kj_per_mol": 7.9}
{"conformer": "4", "shape": "H24-N1-N2-C3 -85°; N1-N2-C3-O4 -56°; N2-C3-O4-C5 -70°; C3-O4-C5-C6 -34°; N1-N2-C11-C12 -146°", "energy_above_the_lowest_kj_per_mol": 8.4}
{"conformer": "5", "shape": "H24-N1-N2-C3 -45°; N1-N2-C3-O4 60°; N2-C3-O4-C5 -177°; C3-O4-C5-C6 178°; N1-N2-C11-C12 -123°", "energy_above_the_lowest_kj_per_mol": 11.5}